## Calculated conformers of [N-]=[N+]=NC(=O)CC(=O)NCBr (isolated molecules, atoms numbered as in the SMILES, hydrogens last, machine-learned potential, ±0.1 kcal/mol)

conformer: shape, energy above the lowest (kcal/mol)
1: N2-N3-C4-O5 0°; N3-C4-C6-C7 134°; C4-C6-C7-O8 -142°; C6-C7-N9-C10 -174°; C7-N9-C10-Br11 86°; hydrogen bond N9-H···O5 2.01 Å, 0.00
2: N2-N3-C4-O5 -1°; N3-C4-C6-C7 149°; C4-C6-C7-O8 -160°; C6-C7-N9-C10 172°; C7-N9-C10-Br11 -89°; hydrogen bond N9-H···O5 1.97 Å, 0.17
3: N2-N3-C4-O5 1°; N3-C4-C6-C7 -164°; C4-C6-C7-O8 172°; C6-C7-N9-C10 -173°; C7-N9-C10-Br11 89°; hydrogen bond N9-H···O5 1.94 Å, 0.23
4: N2-N3-C4-O5 0°; N3-C4-C6-C7 126°; C4-C6-C7-O8 -100°; C6-C7-N9-C10 8°; C7-N9-C10-Br11 78°, 3.48